**Enthalpies of homolysis (computed, isolated molecules, 298.15 K, ±0.5 kcal/mol)**

O=C(O)c1nc(S(=O)(=O)c2nnc[nH]2)n[nH]1

bond	radicals formed	enthalpy of homolysis (kcal/mol)
C-S	O=C(O)c1n[c]n[nH]1 + O=[S](=O)c1nnc[nH]1	82.1
C-S	O=C(O)c1nc([S](=O)=O)n[nH]1 + [c]1nnc[nH]1	84.1
N-H	O=C(O)c1nc(S(=O)(=O)C2=NN=C[N]2)n[nH]1 + hydrogen atom, [H]	108.3
C-C	O=[C]O + O=S(=O)(c1n[c][nH]n1)c1nnc[nH]1	109.6
C-O	O=[C]c1nc(S(=O)(=O)c2nnc[nH]2)n[nH]1 + hydroxyl radical, [OH]	111.8
O-H	[O]C(=O)c1nc(S(=O)(=O)c2nnc[nH]2)n[nH]1 + hydrogen atom, [H]	113.8
N-H	O=C(O)C1=NC(S(=O)(=O)c2nnc[nH]2)=N[N]1 + hydrogen atom, [H]	117.1
C-H	O=C(O)c1nc(S(=O)(=O)c2nn[c][nH]2)n[nH]1 + hydrogen atom, [H]	119.9

O=C(O)c1nc[nH]c1CCCC1CCCCN1

bond	radicals formed	enthalpy of homolysis (kcal/mol)
C-C	[CH2]c1[nH]cnc1C(=O)O + [CH2]CC1CCCCN1	78.6
C-C	[CH2]CCc1[nH]cnc1C(=O)O + [CH]1CCCCN1	85.4
C-H	O=C(O)c1nc[nH]c1[CH]CCC1CCCCN1 + hydrogen atom, [H]	89.7
C-H	O=C(O)c1nc[nH]c1CCC[C]1CCCCN1 + hydrogen atom, [H]	90.2
N-H	O=C(O)c1nc[nH]c1CCCC1CCCC[N]1 + hydrogen atom, [H]	91.9
C-C	[CH2]Cc1[nH]cnc1C(=O)O + [CH2]C1CCCCN1	92.3
C-H	O=C(O)c1nc[nH]c1CCCC1CCC[CH]N1 + hydrogen atom, [H]	96.9
C-H	O=C(O)c1nc[nH]c1C[CH]CC1CCCCN1 + hydrogen atom, [H]	97.0
C-H	O=C(O)c1nc[nH]c1CC[CH]C1CCCCN1 + hydrogen atom, [H]	98.7
C-H	O=C(O)c1nc[nH]c1CCCC1C[CH]CCN1 + hydrogen atom, [H]	98.9
N-H	O=C(O)C1=C(CCCC2CCCCN2)[N]C=N1 + hydrogen atom, [H]	99.1
C-H	O=C(O)c1nc[nH]c1CCCC1CC[CH]CN1 + hydrogen atom, [H]	99.3
C-H	O=C(O)c1nc[nH]c1CCCC1[CH]CCCN1 + hydrogen atom, [H]	99.5
C-O	O=[C]c1nc[nH]c1CCCC1CCCCN1 + hydroxyl radical, [OH]	111.7
O-H	[O]C(=O)c1nc[nH]c1CCCC1CCCCN1 + hydrogen atom, [H]	111.7
C-C	O=[C]O + [c]1nc[nH]c1CCCC1CCCCN1	116.6
C-H	O=C(O)c1n[c][nH]c1CCCC1CCCCN1 + hydrogen atom, [H]	117.2
C-C	O=C(O)c1[c][nH]cn1 + [CH2]CCC1CCCCN1	118.6

O=C(O)c1ncc2c(O)onc2n1

bond	radicals formed	enthalpy of homolysis (kcal/mol)
O-H	[O]c1onc2nc(C(=O)O)ncc12 + hydrogen atom, [H]	72.8
C-C	O=[C]O + Oc1onc2n[c]ncc12	98.2
C-H	O=C(O)c1n[c]c2c(O)onc2n1 + hydrogen atom, [H]	105.9
C-O	O=[C]c1ncc2c(O)onc2n1 + hydroxyl radical, [OH]	108.8
O-H	[O]C(=O)c1ncc2c(O)onc2n1 + hydrogen atom, [H]	111.0
C-O	O=C(O)c1ncc2[c]onc2n1 + hydroxyl radical, [OH]	120.7

O=C(O)c1ncn[nH]1

bond	radicals formed	enthalpy of homolysis (kcal/mol)
C-C	O=[C]O + [c]1ncn[nH]1	111.1
C-O	O=[C]c1ncn[nH]1 + hydroxyl radical, [OH]	112.3
O-H	[O]C(=O)c1ncn[nH]1 + hydrogen atom, [H]	113.8
N-H	O=C(O)C1=NC=N[N]1 + hydrogen atom, [H]	115.1
C-H	O=C(O)c1n[c]n[nH]1 + hydrogen atom, [H]	119.9

O=C(O)c1ncon1

bond	radicals formed	enthalpy of homolysis (kcal/mol)
C-C	O=[C]O + [c]1ncon1	105.7
C-O	O=[C]c1ncon1 + hydroxyl radical, [OH]	109.3
O-H	[O]C(=O)c1ncon1 + hydrogen atom, [H]	111.2
C-H	O=C(O)c1n[c]on1 + hydrogen atom, [H]	120.1

O=C(O)c1ncsn1

bond	radicals formed	enthalpy of homolysis (kcal/mol)
C-C	O=[C]O + [c]1ncsn1	101.8
C-O	O=[C]c1ncsn1 + hydroxyl radical, [OH]	109.7
O-H	[O]C(=O)c1ncsn1 + hydrogen atom, [H]	110.1
C-H	O=C(O)c1n[c]sn1 + hydrogen atom, [H]	113.5

O=C(O)c1nn[nH]n1

bond	radicals formed	enthalpy of homolysis (kcal/mol)
C-C	O=[C]O + [c]1nn[nH]n1	109.0
C-O	O=[C]c1nn[nH]n1 + hydroxyl radical, [OH]	109.3
O-H	[O]C(=O)c1nn[nH]n1 + hydrogen atom, [H]	110.8
N-H	O=C(O)C1=N[N]N=N1 + hydrogen atom, [H]	115.0